Deprotonation enthalpies (computed, isolated molecules, 298.15 K, machine-learned potential, ±0.5 kcal/mol):

COC(=O)c1cccc(O)c1:

ion formed	atom	deprotonation enthalpy (kcal/mol)
COC(=O)c1cccc([O-])c1	O	343.6

CNc1nnn[nH]1:

ion formed	atom	deprotonation enthalpy (kcal/mol)
CNc1nnn[n-]1	N	332.9
C[N-]c1nnn[nH]1	N	347.6

CC(=O)Nc1nc2ccc(C(=O)O)cc2[nH]1:

ion formed	atom	deprotonation enthalpy (kcal/mol)
CC(=O)Nc1nc2ccc(C(=O)O)cc2[n-]1	N	328.0
CC(=O)[N-]c1nc2ccc(C(=O)O)cc2[nH]1	N	330.0
CC(=O)Nc1nc2ccc(C(=O)[O-])cc2[nH]1	O	341.4
[CH2-]C(=O)Nc1nc2ccc(C(=O)O)cc2[nH]1	C	347.9